Bond dissociation enthalpy by substituent (calculated, isolated molecules, 298.15 K, ±2 kJ/mol)

substituent	molecule	product	bond dissociation enthalpy (kJ/mol)
carbamoyl	N=C(CC(N)=O)OCCCl	N=C([O])CC(N)=O + [CH2]CCl	342
methyl	CCC(=N)OCCCl	CCC(=N)[O] + [CH2]CCl	329
methoxycarbonyl	COC(=O)CC(=N)OCCCl	COC(=O)CC(=N)[O] + [CH2]CCl	335
ethyl	CCCC(=N)OCCCl	CCCC(=N)[O] + [CH2]CCl	331
trimethylsilyl	C[Si](C)(C)CC(=N)OCCCl	C[Si](C)(C)CC(=N)[O] + [CH2]CCl	331
cyclobutyl	N=C(CC1CCC1)OCCCl	N=C([O])CC1CCC1 + [CH2]CCl	333
H	CC(=N)OCCCl	CC(=N)[O] + [CH2]CCl	331

substituent	molecule	product	bond dissociation enthalpy (kJ/mol)
4-cyanophenyl	N#Cc1ccc(C(O)(C#N)CBr)cc1	N#Cc1ccc(C(O)(C#N)[CH]Br)cc1 + [H]	424
H	N#CC(O)CBr	N#CC(O)[CH]Br + [H]	422
vinyl	C=CC(O)(C#N)CBr	C=CC(O)(C#N)[CH]Br + [H]	424
cyanomethyl	N#CCC(O)(C#N)CBr	N#CCC(O)(C#N)[CH]Br + [H]	422
fluoromethyl	N#CC(O)(CF)CBr	N#CC(O)([CH]Br)CF + [H]	421
4-chlorophenyl	N#CC(O)(CBr)c1ccc(Cl)cc1	N#CC(O)([CH]Br)c1ccc(Cl)cc1 + [H]	424

substituent	molecule	product	bond dissociation enthalpy (kJ/mol)
methylthio	CSc1cccc(CCC(=O)O)c1	CSc1c[c]cc(CCC(=O)O)c1 + [H]	471
methyl	Cc1cccc(CCC(=O)O)c1	Cc1c[c]cc(CCC(=O)O)c1 + [H]	470
mercapto	O=C(O)CCc1cccc(S)c1	O=C(O)CCc1c[c]cc(S)c1 + [H]	471
nitro	O=C(O)CCc1cccc([N+](=O)[O-])c1	O=C(O)CCc1c[c]cc([N+](=O)[O-])c1 + [H]	474
chloro	O=C(O)CCc1cccc(Cl)c1	O=C(O)CCc1c[c]cc(Cl)c1 + [H]	472
methoxycarbonyl	COC(=O)c1cccc(CCC(=O)O)c1	COC(=O)c1c[c]cc(CCC(=O)O)c1 + [H]	472
cyclopropyl	O=C(O)CCc1cccc(C2CC2)c1	O=C(O)CCc1c[c]cc(C2CC2)c1 + [H]	470
hydroxy	O=C(O)CCc1cccc(O)c1	O=C(O)CCc1c[c]cc(O)c1 + [H]	471
vinyl	C=Cc1cccc(CCC(=O)O)c1	C=Cc1c[c]cc(CCC(=O)O)c1 + [H]	471
H	O=C(O)CCc1ccccc1	O=C(O)CCc1c[c]ccc1 + [H]	471
bromo	O=C(O)CCc1cccc(Br)c1	O=C(O)CCc1c[c]cc(Br)c1 + [H]	471
ethyl	CCc1cccc(CCC(=O)O)c1	CCc1c[c]cc(CCC(=O)O)c1 + [H]	470
fluoro	O=C(O)CCc1cccc(F)c1	O=C(O)CCc1c[c]cc(F)c1 + [H]	472
dimethylamino	CN(C)c1cccc(CCC(=O)O)c1	CN(C)c1c[c]cc(CCC(=O)O)c1 + [H]	469
methylsulfonyl	CS(=O)(=O)c1cccc(CCC(=O)O)c1	CS(=O)(=O)c1c[c]cc(CCC(=O)O)c1 + [H]	473
acetamido	CC(=O)Nc1cccc(CCC(=O)O)c1	CC(=O)Nc1c[c]cc(CCC(=O)O)c1 + [H]	470
acetyl	CC(=O)c1cccc(CCC(=O)O)c1	CC(=O)c1c[c]cc(CCC(=O)O)c1 + [H]	471
phenyl	O=C(O)CCc1cccc(-c2ccccc2)c1	O=C(O)CCc1c[c]cc(-c2ccccc2)c1 + [H]	471
carboxy	O=C(O)CCc1cccc(C(=O)O)c1	O=C(O)CCc1c[c]cc(C(=O)O)c1 + [H]	473
amino	Nc1cccc(CCC(=O)O)c1	Nc1c[c]cc(CCC(=O)O)c1 + [H]	470
cyano	N#Cc1cccc(CCC(=O)O)c1	N#Cc1c[c]cc(CCC(=O)O)c1 + [H]	474
hydroxymethyl	O=C(O)CCc1cccc(CO)c1	O=C(O)CCc1c[c]cc(CO)c1 + [H]	471
methoxy	COc1cccc(CCC(=O)O)c1	COc1c[c]cc(CCC(=O)O)c1 + [H]	471
tert-butyl	CC(C)(C)c1cccc(CCC(=O)O)c1	CC(C)(C)c1c[c]cc(CCC(=O)O)c1 + [H]	469
isopropyl	CC(C)c1cccc(CCC(=O)O)c1	CC(C)c1c[c]cc(CCC(=O)O)c1 + [H]	470
ethynyl	C#Cc1cccc(CCC(=O)O)c1	C#Cc1c[c]cc(CCC(=O)O)c1 + [H]	472
aminomethyl	NCc1cccc(CCC(=O)O)c1	NCc1c[c]cc(CCC(=O)O)c1 + [H]	470
benzyl	O=C(O)CCc1cccc(Cc2ccccc2)c1	O=C(O)CCc1c[c]cc(Cc2ccccc2)c1 + [H]	470
formyl	O=Cc1cccc(CCC(=O)O)c1	O=Cc1c[c]cc(CCC(=O)O)c1 + [H]	472
acetoxy	CC(=O)Oc1cccc(CCC(=O)O)c1	CC(=O)Oc1c[c]cc(CCC(=O)O)c1 + [H]	473
trifluoromethyl	O=C(O)CCc1cccc(C(F)(F)F)c1	O=C(O)CCc1c[c]cc(C(F)(F)F)c1 + [H]	474
carbamoyl	NC(=O)c1cccc(CCC(=O)O)c1	NC(=O)c1c[c]cc(CCC(=O)O)c1 + [H]	472